Computed positions (Å), molecules relaxed and distorted. Atoms in the order of the SMILES, hydrogens last

## C=C[C@@H](CO)C[C@H](C#N)C=C

23.8 kcal/mol higher:
Positions:
C1 2.426 -0.423 2.433
C2 1.297 0.170 2.049
C3 0.345 -0.407 1.044
C4 -1.045 -0.572 1.647
O5 -1.615 0.723 1.811
C6 0.324 0.480 -0.205
C7 -0.700 0.063 -1.273
C8 -0.468 -1.324 -1.689
N9 -0.265 -2.420 -1.997
C10 -0.670 1.012 -2.441
C11 -0.385 0.693 -3.700
H12 2.809 -1.670 1.908
H13 3.083 0.033 3.160
H14 1.021 1.132 2.468
H15 0.693 -1.405 0.766
H16 -1.670 -1.187 0.993
H17 -0.958 -1.083 2.608
H18 -2.417 0.638 2.328
H19 0.091 1.505 0.084
H20 1.318 0.483 -0.654
H21 -1.695 0.103 -0.824
H22 -0.897 2.039 -2.178
H23 -0.156 -0.323 -3.991
H24 -0.379 1.449 -4.471

Relaxed:
Positions:
C1 2.426 -0.423 2.433
C2 1.297 0.170 2.049
C3 0.345 -0.407 1.044
C4 -1.045 -0.572 1.647
O5 -1.615 0.723 1.811
C6 0.324 0.480 -0.205
C7 -0.700 0.063 -1.273
C8 -0.468 -1.324 -1.689
N9 -0.265 -2.420 -1.997
C10 -0.670 1.012 -2.441
C11 -0.385 0.693 -3.700
H12 2.721 -1.382 2.029
H13 3.083 0.033 3.160
H14 1.021 1.132 2.468
H15 0.693 -1.405 0.766
H16 -1.670 -1.187 0.993
H17 -0.958 -1.083 2.608
H18 -2.417 0.638 2.328
H19 0.091 1.505 0.084
H20 1.318 0.483 -0.654
H21 -1.695 0.103 -0.824
H22 -0.897 2.039 -2.178
H23 -0.156 -0.323 -3.991
H24 -0.379 1.449 -4.471

## C#CCOC(=S)C[N+](=O)[O-]

Relaxed:
Positions:
C1 2.277 1.423 2.368
C2 1.233 1.361 1.773
C3 -0.043 1.306 1.080
O4 0.074 0.339 0.021
C5 -1.005 0.120 -0.720
S6 -2.430 0.890 -0.630
C7 -0.697 -0.946 -1.737
N8 -0.097 -2.150 -1.077
O9 -0.657 -2.561 -0.076
O10 0.882 -2.647 -1.607
H11 3.200 1.469 2.891
H12 -0.848 0.996 1.746
H13 -0.310 2.271 0.650
H14 -1.608 -1.278 -2.221
H15 0.029 -0.595 -2.464

18.2 kcal/mol higher:
Positions:
C1 2.237 1.408 2.381
C2 1.171 1.370 1.796
C3 -0.089 1.327 1.107
O4 0.078 0.349 0.082
C5 -1.002 0.126 -0.717
S6 -2.315 0.930 -0.662
C7 -0.697 -0.952 -1.694
N8 -0.149 -2.210 -1.099
O9 -0.679 -2.608 -0.065
O10 0.896 -2.643 -1.604
H11 3.273 1.503 2.933
H12 -0.854 1.029 1.708
H13 -0.271 2.271 0.709
H14 -1.645 -1.296 -2.291
H15 0.049 -0.579 -2.374